## Calculated bond strengths of Cc1nccc(NO)n1 (isolated molecules, 298.15 K, from a machine-learned potential, ±0.5 kcal/mol)

{"bond": "C-C", "radicals_formed": "methyl radical ([CH3]) + ONc1ccn[c]n1", "bond_dissociation_enthalpy_kcal_per_mol": 102.6}
{"bond": "C-N", "radicals_formed": "Cc1n[c]ccn1 + [NH]O", "bond_dissociation_enthalpy_kcal_per_mol": 85.6}
{"bond": "N-O", "radicals_formed": "Cc1nccc([NH])n1 + hydroxyl radical ([OH])", "bond_dissociation_enthalpy_kcal_per_mol": 57.5}
{"bond": "C-H", "radicals_formed": "[CH2]c1nccc(NO)n1 + hydrogen atom ([H])", "bond_dissociation_enthalpy_kcal_per_mol": 92.8}
{"bond": "C-H", "radicals_formed": "Cc1n[c]cc(NO)n1 + hydrogen atom ([H])", "bond_dissociation_enthalpy_kcal_per_mol": 106.8}
{"bond": "C-H", "radicals_formed": "Cc1nc[c]c(NO)n1 + hydrogen atom ([H])", "bond_dissociation_enthalpy_kcal_per_mol": 115.7}
{"bond": "N-H", "radicals_formed": "Cc1nccc([N]O)n1 + hydrogen atom ([H])", "bond_dissociation_enthalpy_kcal_per_mol": 78.0}
{"bond": "O-H", "radicals_formed": "Cc1nccc(N[O])n1 + hydrogen atom ([H])", "bond_dissociation_enthalpy_kcal_per_mol": 73.6}